## Conformers, calculated (gas phase, atoms numbered as in the SMILES, hydrogens last, ±0.004 eV)

### COc1ccc(C(=O)CCC(=O)CO)cc1

| conformer | shape | energy above the lowest (eV) |
| --- | --- | --- |
| 1 | C1-O2-C3-C4 0°; C5-C6-C7-O8 -3°; C6-C7-C9-C10 -179°; C7-C9-C10-C11 -65°; C9-C10-C11-O12 -37°; hydrogen bond O14-H···O12 2.03 Å | 0.000 |
| 2 | C1-O2-C3-C4 -179°; C5-C6-C7-O8 177°; C6-C7-C9-C10 -177°; C7-C9-C10-C11 -64°; C9-C10-C11-O12 -52°; hydrogen bond O14-H···O8 2.02 Å | 0.043 |
| 3 | C1-O2-C3-C4 180°; C5-C6-C7-O8 0°; C6-C7-C9-C10 178°; C7-C9-C10-C11 -179°; C9-C10-C11-O12 -1°; hydrogen bond O14-H···O12 2.02 Å | 0.058 |
| 4 | C1-O2-C3-C4 0°; C5-C6-C7-O8 -1°; C6-C7-C9-C10 179°; C7-C9-C10-C11 -180°; C9-C10-C11-O12 1°; hydrogen bond O14-H···O12 2.02 Å | 0.060 |

### C#CC[C@H](C)[C@]1(NC)[C@H](C)N[C@@]2(C)C[C@@H]3C[C@H](C(=O)O)S[C@@H]3[C@H]12

| conformer | shape | energy above the lowest (eV) |
| --- | --- | --- |
| 1 | C2-C3-C4-C5 -72°; C3-C4-C6-N7 34°; C4-C6-N7-C8 70°; C16-C17-C18-O19 -14°; C17-C18-O20-H49 178° | 0.000 |
| 2 | C2-C3-C4-C5 -74°; C3-C4-C6-N7 34°; C4-C6-N7-C8 69°; C16-C17-C18-O19 -104°; C17-C18-O20-H49 -178° | 0.037 |
| 3 | C2-C3-C4-C5 38°; C3-C4-C6-N7 36°; C4-C6-N7-C8 77°; C16-C17-C18-O19 -11°; C17-C18-O20-H49 178° | 0.120 |
| 4 | C2-C3-C4-C5 -63°; C3-C4-C6-N7 -49°; C4-C6-N7-C8 -51°; C16-C17-C18-O19 -13°; C17-C18-O20-H49 178° | 0.160 |
| 5 | C2-C3-C4-C5 -75°; C3-C4-C6-N7 38°; C4-C6-N7-C8 166°; C16-C17-C18-O19 -139°; C17-C18-O20-H49 175° | 0.166 |

### C#CC[C@H](C)[C@]1(NC)[C@@H](C)N[C@@]2(C)C[C@@H]3C[C@@H](C(=O)O)S[C@H]3[C@H]12

| conformer | shape | energy above the lowest (eV) |
| --- | --- | --- |
| 1 | C2-C3-C4-C5 -65°; C3-C4-C6-N7 -176°; C4-C6-N7-C8 66°; C16-C17-C18-O19 11°; C17-C18-O20-H49 -177° | 0.000 |
| 2 | C2-C3-C4-C5 -163°; C3-C4-C6-N7 57°; C4-C6-N7-C8 156°; C16-C17-C18-O19 11°; C17-C18-O20-H49 -177° | 0.001 |
| 3 | C2-C3-C4-C5 48°; C3-C4-C6-N7 -177°; C4-C6-N7-C8 65°; C16-C17-C18-O19 10°; C17-C18-O20-H49 -177° | 0.004 |
| 4 | C2-C3-C4-C5 61°; C3-C4-C6-N7 76°; C4-C6-N7-C8 168°; C16-C17-C18-O19 -151°; C17-C18-O20-H49 177° | 0.026 |
| 5 | C2-C3-C4-C5 -62°; C3-C4-C6-N7 50°; C4-C6-N7-C8 75°; C16-C17-C18-O19 -68°; C17-C18-O20-H49 2° | 0.042 |

### C#CC[C@H](C)[C@]1(NC)[C@@H]2[C@@H]3S[C@H](C(=O)O)C[C@@H]3C[C@]2(C)N[C@H]1C

| conformer | shape | energy above the lowest (eV) |
| --- | --- | --- |
| 1 | C2-C3-C4-C5 -69°; C3-C4-C6-N7 83°; C4-C6-N7-C8 -66°; S11-C12-C13-O14 -111°; C12-C13-O15-H38 -178°; hydrogen bond N7-H···N21 2.20 Å | 0.000 |
| 2 | C2-C3-C4-C5 -173°; C3-C4-C6-N7 51°; C4-C6-N7-C8 -89°; S11-C12-C13-O14 -110°; C12-C13-O15-H38 -178° | 0.081 |
| 3 | C2-C3-C4-C5 -174°; C3-C4-C6-N7 51°; C4-C6-N7-C8 -87°; S11-C12-C13-O14 -172°; C12-C13-O15-H38 -7° | 0.119 |
| 4 | C2-C3-C4-C5 -64°; C3-C4-C6-N7 50°; C4-C6-N7-C8 47°; S11-C12-C13-O14 22°; C12-C13-O15-H38 -176° | 0.155 |
| 5 | C2-C3-C4-C5 -69°; C3-C4-C6-N7 59°; C4-C6-N7-C8 -173°; S11-C12-C13-O14 -111°; C12-C13-O15-H38 -178° | 0.174 |